## Geometry, calculated (gas phase, Å, at the energy minimum)

27
C8H10BBrN2O5
H -1.644 -0.774 -1.484
H -1.238 1.978 -0.309
C -0.976 0.252 1.873
O 0.338 -2.765 -2.886
C -1.833 -1.836 1.288
C 2.980 -0.029 -1.087
H -0.635 2.168 2.682
N 2.170 -0.912 -1.664
H -0.895 3.463 0.604
O -1.474 -1.559 -2.014
B -0.140 -1.722 -2.177
O 0.694 2.258 0.392
H -2.251 1.959 1.972
O -1.991 -0.408 1.295
C 2.545 1.064 -0.372
C 1.156 1.202 -0.281
C 0.863 -0.686 -1.512
H -2.680 -2.222 0.733
C -0.725 2.391 0.554
O -0.011 -0.289 2.349
Br 4.831 -0.326 -1.276
C -1.190 1.743 1.849
H -0.901 -2.108 0.801
H 1.300 -2.741 -2.893
H -1.827 -2.213 2.307
N 0.320 0.343 -0.839
H 3.214 1.768 0.095

Structure: COC(=O)CCOc1cc(Br)nc(B(O)O)n1